# Conformers (computed, isolated molecules, atoms numbered as in the SMILES, hydrogens last, machine-learned potential, ±0.1 kcal/mol)

## Cc1nnn(CCc2ncnn2[C@H](C)[C@]2(OC(F)(F)F)CN2)n1

conformer,shape,ΔE (kcal/mol)
1,N4-N5-C6-C7 -32°; N5-C6-C7-C8 -61°; C6-C7-C8-N9 -64°; N11-N12-C13-C14 48°; N12-C13-C15-O16 -70°,0.00
2,N4-N5-C6-C7 -22°; N5-C6-C7-C8 -64°; C6-C7-C8-N9 -62°; N11-N12-C13-C14 47°; N12-C13-C15-O16 -163°,0.36
3,N4-N5-C6-C7 -116°; N5-C6-C7-C8 -179°; C6-C7-C8-N9 -3°; N11-N12-C13-C14 51°; N12-C13-C15-O16 -76°,2.73
4,N4-N5-C6-C7 -107°; N5-C6-C7-C8 -171°; C6-C7-C8-N9 -92°; N11-N12-C13-C14 45°; N12-C13-C15-O16 -169°,3.65
5,N4-N5-C6-C7 125°; N5-C6-C7-C8 -74°; C6-C7-C8-N9 -59°; N11-N12-C13-C14 -158°; N12-C13-C15-O16 -180°; hydrogen bond N22-H···N11 2.13 Å,3.66

## Cc1nnn(Cc2cccc3n[nH]cc23)n1

conformer,shape,ΔE (kcal/mol)
1,N4-N5-C6-C7 -99°; N5-C6-C7-C8 -116°,0.00
2,N4-N5-C6-C7 -104°; N5-C6-C7-C8 -121°,0.04
3,N4-N5-C6-C7 -89°; N5-C6-C7-C8 112°,0.83
4,N4-N5-C6-C7 -95°; N5-C6-C7-C8 110°,0.88
5,N4-N5-C6-C7 -93°; N5-C6-C7-C8 110°,0.92

## Cc1nnnc(C(=O)OCN)c1Oc1nncnc1F

conformer,shape,ΔE (kcal/mol)
1,N5-C6-C7-O8 148°; C6-C7-O9-C10 180°; C7-O9-C10-N11 -73°; O9-C10-N11-H26 -59°; C6-C12-O13-C14 -50°,0.00
2,N5-C6-C7-O8 148°; C6-C7-O9-C10 -179°; C7-O9-C10-N11 180°; O9-C10-N11-H26 -62°; C6-C12-O13-C14 -49°,0.96
3,N5-C6-C7-O8 41°; C6-C7-O9-C10 178°; C7-O9-C10-N11 -71°; O9-C10-N11-H26 67°; C6-C12-O13-C14 -96°,1.69
4,N5-C6-C7-O8 -179°; C6-C7-O9-C10 -178°; C7-O9-C10-N11 71°; O9-C10-N11-H26 126°; C6-C12-O13-C14 68°,3.15
5,N5-C6-C7-O8 -32°; C6-C7-O9-C10 180°; C7-O9-C10-N11 -176°; O9-C10-N11-H26 -60°; C6-C12-O13-C14 -55°,3.57